## Acidities of CC(C)CCCCS (computed, isolated molecules, 298.15 K, ±1.9 kJ/mol)

ion formed: atom | deprotonation enthalpy (kJ/mol)
- CC(C)CCCC[S-]: S | 1477